Vibrations, calculated (isolated molecules, harmonic)

CP(C)/C=C\[C@@H](O)[S@@](C)=O, C6H13O2PS

Harmonic vibrations (cm^-1): 66, 71, 85, 120, 166, 195, 200, 220, 221, 229, 238, 276, 294, 343, 384, 448, 480, 559, 608, 659, 703, 707, 736, 764, 798, 840, 894, 914, 939, 956, 967, 978, 992, 1093, 1134, 1190, 1230, 1314, 1325, 1327, 1340, 1379, 1455, 1464, 1466, 1468, 1470, 1475, 1488, 1654, 3027, 3028, 3047, 3072, 3103, 3115, 3115, 3132, 3149, 3151, 3152, 3169, 3531
Zero-point energy: 116.0 kcal/mol
Entropy at 298.15 K (vibrations below 60 cm^-1 counted as 60): 471.1 J/(mol K)
Rotational constants (GHz): 1.872, 0.604, 0.549

C#Cc1nc(C=C)cs1, C7H5NS

Harmonic vibrations (cm^-1): 102, 118, 136, 217, 249, 388, 430, 472, 523, 550, 602, 606, 640, 676, 726, 736, 785, 882, 950, 965, 1011, 1055, 1138, 1175, 1321, 1360, 1423, 1493, 1529, 1683, 2173, 3160, 3177, 3253, 3259, 3463
Zero-point energy: 60.7 kcal/mol
Entropy at 298.15 K (vibrations below 60 cm^-1 counted as 60): 376.9 J/(mol K)
Rotational constants (GHz): 2.649, 1.022, 0.738

C[C@@H](c1ccccc1)[C@@H]1[C@@H](NC(=O)C2CC2)N[C@@H]1O, C15H20N2O2

Harmonic vibrations (cm^-1): 20, 35, 39, 45, 63, 84, 87, 140, 158, 184, 202, 216, 234, 241, 263, 278, 291, 340, 374, 410, 431, 462, 481, 516, 546, 560, 614, 628, 671, 709, 751, 753, 766, 792, 801, 839, 846, 855, 862, 901, 926, 926, 960, 979, 985, 1003, 1011, 1013, 1021, 1039, 1049, 1061, 1063, 1087, 1092, 1105, 1117, 1120, 1135, 1157, 1172, 1186, 1202, 1208, 1212, 1220, 1226, 1245, 1249, 1260, 1286, 1318, 1346, 1351, 1368, 1370, 1384, 1405, 1414, 1426, 1440, 1459, 1487, 1500, 1501, 1506, 1533, 1556, 1631, 1652, 1739, 3033, 3043, 3054, 3061, 3101, 3104, 3119, 3152, 3155, 3172, 3176, 3178, 3185, 3195, 3205, 3246, 3258, 3533, 3637, 3839
Zero-point energy: 208.2 kcal/mol
Entropy at 298.15 K (vibrations below 60 cm^-1 counted as 60): 580.8 J/(mol K)
Rotational constants (GHz): 0.497, 0.327, 0.225

C[C@@H](c1ccccc1)[C@@H]1[C@@H](NC(=O)C2CC2)N[C@H]1O, C15H20N2O2

Harmonic vibrations (cm^-1): 13, 24, 34, 48, 57, 79, 91, 141, 163, 189, 211, 243, 272, 272, 286, 290, 312, 317, 369, 410, 446, 467, 473, 535, 545, 603, 608, 627, 664, 685, 715, 758, 774, 783, 797, 840, 852, 864, 883, 926, 926, 935, 953, 981, 992, 1000, 1007, 1018, 1047, 1051, 1055, 1061, 1064, 1095, 1103, 1106, 1113, 1120, 1122, 1168, 1172, 1188, 1194, 1206, 1212, 1215, 1225, 1231, 1256, 1281, 1316, 1323, 1349, 1357, 1375, 1382, 1389, 1407, 1413, 1434, 1460, 1462, 1487, 1500, 1501, 1511, 1536, 1545, 1631, 1653, 1727, 3030, 3034, 3053, 3081, 3087, 3110, 3120, 3153, 3156, 3166, 3177, 3179, 3186, 3193, 3205, 3247, 3259, 3536, 3639, 3810
Zero-point energy: 208.6 kcal/mol
Entropy at 298.15 K (vibrations below 60 cm^-1 counted as 60): 578.8 J/(mol K)
Rotational constants (GHz): 0.548, 0.211, 0.172

C[C@@H](c1ccccc1)[C@@H]1[C@H](NC(=O)C2CC2)N[C@@H]1O, C15H20N2O2

Harmonic vibrations (cm^-1): 30, 39, 51, 56, 62, 81, 89, 146, 180, 187, 197, 242, 253, 279, 284, 293, 325, 339, 397, 408, 411, 470, 517, 532, 556, 587, 627, 645, 675, 710, 713, 755, 773, 792, 799, 837, 846, 854, 855, 883, 921, 924, 951, 984, 985, 1001, 1003, 1013, 1019, 1048, 1050, 1060, 1067, 1090, 1092, 1106, 1115, 1120, 1143, 1171, 1176, 1182, 1194, 1202, 1212, 1219, 1233, 1239, 1263, 1283, 1305, 1313, 1339, 1347, 1361, 1378, 1388, 1406, 1414, 1436, 1456, 1458, 1487, 1500, 1502, 1512, 1533, 1548, 1631, 1652, 1735, 3008, 3036, 3066, 3088, 3098, 3110, 3135, 3152, 3155, 3157, 3178, 3179, 3186, 3195, 3206, 3246, 3258, 3538, 3639, 3815
Zero-point energy: 208.7 kcal/mol
Entropy at 298.15 K (vibrations below 60 cm^-1 counted as 60): 574.0 J/(mol K)
Rotational constants (GHz): 0.549, 0.324, 0.235

C[C@@H](c1ccccc1)[C@@H]1[C@H](NC(=O)C2CC2)N[C@H]1O, C15H20N2O2

Harmonic vibrations (cm^-1): 27, 34, 54, 56, 61, 80, 88, 136, 170, 183, 214, 239, 245, 270, 281, 290, 316, 327, 352, 408, 427, 467, 490, 500, 538, 597, 625, 643, 672, 704, 709, 755, 772, 785, 792, 836, 838, 854, 874, 918, 921, 925, 957, 984, 985, 1002, 1016, 1019, 1035, 1043, 1050, 1058, 1061, 1075, 1091, 1096, 1112, 1116, 1123, 1158, 1172, 1181, 1199, 1206, 1211, 1215, 1220, 1240, 1256, 1291, 1302, 1316, 1332, 1345, 1361, 1378, 1380, 1407, 1413, 1440, 1449, 1459, 1486, 1500, 1501, 1505, 1534, 1546, 1631, 1652, 1732, 3015, 3033, 3070, 3081, 3097, 3111, 3119, 3153, 3155, 3158, 3178, 3179, 3186, 3195, 3205, 3246, 3259, 3545, 3639, 3816
Zero-point energy: 208.4 kcal/mol
Entropy at 298.15 K (vibrations below 60 cm^-1 counted as 60): 577.4 J/(mol K)
Rotational constants (GHz): 0.536, 0.323, 0.233